Enthalpies of isomers (computed, gas phase, 298.15 K)

C9H9N5O6S (±4 kJ/mol)

isomer: enthalpy above the lowest of these (kJ/mol)
- C=Cc1cc(NC(=O)c2nnc(NO)o2)oc1S(N)(=O)=O: 0
- O=C(C#Cn1cnnc1[N+](=O)[O-])S(=O)(=O)N[C@@H]1C[C@H](O)C1: 409

C6H10N2O2 (±0.8 kJ/mol)

- CC(=O)O/N=C\C=C\CN: 1
- CC(=O)O/N=C/C=C/CN: 0
- CC(=O)O/N=C/C=C\CN: 8
- CC(=O)O/N=C\C=C/CN: 12

C7H13NO (±0.8 kJ/mol)

- NC/C=C/C=C\CCO: 3
- NC/C=C/C=C/CCO: 0
- NC/C=C\C=C/CCO: 11
- NC/C=C\C=C\CCO: 6

C7H11NO2Si (±0.9 kJ/mol)

- C=C(C)[C@H]1C(=O)NC(=O)[C@H]1[SiH3]: 6
- C=C(C)[C@H]1C(=O)NC(=O)[C@@H]1[SiH3]: 0